# Isomers of C15H18FN2O2P, calculated (isolated molecules, 298.15 K, from a machine-learned potential, ±0.013 eV)

{"isomer": "COc1ccccc1/C=C\\c1nocc1N(C)[P@](C)CF", "enthalpy_above_the_lowest_of_these_ev": 0.089}
{"isomer": "COc1ccccc1/C=C/c1nocc1N(C)[P@](C)CF", "enthalpy_above_the_lowest_of_these_ev": 0.000}